Computed reaction enthalpies from bond strengths (gas phase, 298.15 K, bond dissociation enthalpies in kJ/mol, ±2 kJ/mol)

C#Cc1cc(C(C)=O)no1 + water, O → hydroxyacetylene, C#CO + CC(=O)c1ccon1; broken C-C in C#Cc1cc(C(C)=O)no1 605.1, O-H in water, O 496.4; formed C-O in hydroxyacetylene, C#CO 512.3, C-H in CC(=O)c1ccon1 499.6; ΔH 1101.5 - 1011.9 = 89.6 kJ/mol